Calculated conformers (gas phase, atoms numbered as in the SMILES, hydrogens last, ±0.4 kJ/mol):

NS(=O)(=O)[C@H]1CCC[C@@H]1S:

conformer	shape	energy above the lowest (kJ/mol)
1	H11-N1-S2-O3 -2°; N1-S2-C5-C6 68°; C8-C9-S10-H21 176°	0.0
2	H11-N1-S2-O3 3°; N1-S2-C5-C6 -55°; C8-C9-S10-H21 180°	1.0
3	H11-N1-S2-O3 -131°; N1-S2-C5-C6 -61°; C8-C9-S10-H21 -176°	3.9
4	H11-N1-S2-O3 -124°; N1-S2-C5-C6 177°; C8-C9-S10-H21 -178°	4.5
5	H11-N1-S2-O3 -135°; N1-S2-C5-C6 70°; C8-C9-S10-H21 -47°	7.8

COC/C=C/C=C/c1ccc(F)cc1:

conformer	shape	energy above the lowest (kJ/mol)
1	C1-O2-C3-C4 69°; O2-C3-C4-C5 -121°; C4-C5-C6-C7 -180°; C6-C7-C8-C9 -7°	0.0
2	C1-O2-C3-C4 68°; O2-C3-C4-C5 -122°; C4-C5-C6-C7 -179°; C6-C7-C8-C9 -170°	0.0
3	C1-O2-C3-C4 179°; O2-C3-C4-C5 0°; C4-C5-C6-C7 179°; C6-C7-C8-C9 175°	0.2
4	C1-O2-C3-C4 177°; O2-C3-C4-C5 125°; C4-C5-C6-C7 -180°; C6-C7-C8-C9 -173°	1.3
5	C1-O2-C3-C4 73°; O2-C3-C4-C5 114°; C4-C5-C6-C7 -179°; C6-C7-C8-C9 8°	6.2

COC/C=C\C=C\c1ccc(F)cc1:

conformer	shape	energy above the lowest (kJ/mol)
1	C1-O2-C3-C4 -72°; O2-C3-C4-C5 114°; C4-C5-C6-C7 -180°; C6-C7-C8-C9 -175°	0.0
2	C1-O2-C3-C4 176°; O2-C3-C4-C5 138°; C4-C5-C6-C7 178°; C6-C7-C8-C9 -4°	1.5
3	C1-O2-C3-C4 67°; O2-C3-C4-C5 39°; C4-C5-C6-C7 180°; C6-C7-C8-C9 174°	1.7
4	C1-O2-C3-C4 78°; O2-C3-C4-C5 125°; C4-C5-C6-C7 178°; C6-C7-C8-C9 -4°	7.1
5	C1-O2-C3-C4 65°; O2-C3-C4-C5 84°; C4-C5-C6-C7 -33°; C6-C7-C8-C9 9°	11.8

CC(C)(C)NC(=O)[C@H]1CCCCC[C@H]1OC(F)(F)F:

conformer	shape	energy above the lowest (kJ/mol)
1	C1-C2-N5-C6 -60°; C2-N5-C6-O7 0°; N5-C6-C8-C9 -177°; C13-C14-O15-C16 -128°; C14-O15-C16-F17 -177°; hydrogen bond N5-H···O15 2.13 Å	0.0
2	C1-C2-N5-C6 179°; C2-N5-C6-O7 -2°; N5-C6-C8-C9 176°; C13-C14-O15-C16 -129°; C14-O15-C16-F17 63°; hydrogen bond N5-H···O15 2.16 Å	0.1
3	C1-C2-N5-C6 -178°; C2-N5-C6-O7 -5°; N5-C6-C8-C9 172°; C13-C14-O15-C16 -101°; C14-O15-C16-F17 -65°; hydrogen bond N5-H···O15 2.09 Å	3.8
4	C1-C2-N5-C6 178°; C2-N5-C6-O7 7°; N5-C6-C8-C9 -20°; C13-C14-O15-C16 -95°; C14-O15-C16-F17 -60°	6.4
5	C1-C2-N5-C6 65°; C2-N5-C6-O7 -8°; N5-C6-C8-C9 118°; C13-C14-O15-C16 -137°; C14-O15-C16-F17 61°	10.0